# Conformers (calculated, gas phase, atoms numbered as in the SMILES, hydrogens last, ±0.4 kJ/mol)

## O=C(Nc1nc2ccccc2s1)[C@@H]1CCO[C@@H]2CCCCCC[C@H]21

conformer  shape                                                                                                                    ΔE (kJ/mol)
1          O1-C2-N3-C4 0°; C2-N3-C4-N5 180°; O1-C2-C13-C14 70°; C2 on C13 equatorial; C18 on C17 equatorial; C23 on C24 equatorial  0.00
2          O1-C2-N3-C4 1°; C2-N3-C4-N5 179°; O1-C2-C13-C14 60°; C2 on C13 equatorial; C18 on C17 equatorial; C23 on C24 equatorial  1.64
3          O1-C2-N3-C4 2°; C2-N3-C4-N5 178°; O1-C2-C13-C14 60°                                                                      19.19
4          O1-C2-N3-C4 180°; C2-N3-C4-N5 2°; O1-C2-C13-C14 94°; C2 on C13 equatorial; C18 on C17 equatorial; C23 on C24 equatorial  19.28
5          O1-C2-N3-C4 -3°; C2-N3-C4-N5 -178°; O1-C2-C13-C14 84°                                                                    21.61

## O=C(Nc1nc2nccc(Cc3cnn[nH]3)c2o1)n1ccnc1

conformer  shape                                                                                                                                ΔE (kJ/mol)
1          O1-C2-N3-C4 1°; C2-N3-C4-N5 161°; C9-C10-C11-C12 -113°; C10-C11-C12-C13 107°; O1-C2-N19-C20 168°; hydrogen bond N16-H···O1 2.16 Å    0.00
2          O1-C2-N3-C4 1°; C2-N3-C4-N5 -161°; C9-C10-C11-C12 113°; C10-C11-C12-C13 -109°; O1-C2-N19-C20 12°; hydrogen bond N16-H···O1 2.17 Å    0.24
3          O1-C2-N3-C4 145°; C2-N3-C4-N5 174°; C9-C10-C11-C12 131°; C10-C11-C12-C13 -62°; O1-C2-N19-C20 144°; hydrogen bond N16-H···N22 2.19 Å  9.58

## O=C(Nc1nc[nH]c1C(F)(F)F)c1cccc2c1CC2

conformer  shape                                                                      ΔE (kJ/mol)
1          O1-C2-N3-C4 -11°; C2-N3-C4-N5 -140°; N7-C8-C9-F10 -27°; O1-C2-C13-C14 4°   0.00
2          O1-C2-N3-C4 7°; C2-N3-C4-N5 139°; N7-C8-C9-F10 148°; O1-C2-C13-C14 162°    4.67
3          O1-C2-N3-C4 164°; C2-N3-C4-N5 141°; N7-C8-C9-F10 157°; O1-C2-C13-C14 -36°  14.25
4          O1-C2-N3-C4 165°; C2-N3-C4-N5 131°; N7-C8-C9-F10 42°; O1-C2-C13-C14 138°   15.28
5          O1-C2-N3-C4 -1°; C2-N3-C4-N5 56°; N7-C8-C9-F10 31°; O1-C2-C13-C14 3°       15.36

## O=C(Nc1nc[nH]n1)NC1CCCCC1

conformer  shape                                                                                                                            ΔE (kJ/mol)
1          O1-C2-N3-C4 -178°; C2-N3-C4-N5 177°; O1-C2-N9-C10 -1°; C2-N9-C10-C11 -80°; N9 on C10 equatorial; hydrogen bond N9-H···N8 1.98 Å  0.00
2          O1-C2-N3-C4 176°; C2-N3-C4-N5 -176°; O1-C2-N9-C10 -5°; C2-N9-C10-C11 -82°; N9 on C10 equatorial; hydrogen bond N9-H···N8 1.98 Å  0.03
3          O1-C2-N3-C4 -175°; C2-N3-C4-N5 177°; O1-C2-N9-C10 4°; C2-N9-C10-C11 -159°; N9 on C10 axial; hydrogen bond N9-H···N8 1.97 Å       1.97
4          O1-C2-N3-C4 -179°; C2-N3-C4-N5 179°; O1-C2-N9-C10 0°; C2-N9-C10-C11 63°; N9 on C10 equatorial; hydrogen bond N9-H···N8 1.97 Å    6.53